Distorted molecules, computed positions (bohr) and forces (hartree/bohr, ±0.00018). Atoms in the order of the SMILES, hydrogens last

# CC(C)COO

Energy above the relaxed shape: 0.0416 hartree

atom x y z Fx Fy Fz
C1 1.467 -1.179 -2.162 -0.0001 -0.0283 -0.0707
C2 -0.509 -0.166 -0.531 -0.0465 -0.0024 0.0062
C3 -1.998 2.007 -1.703 0.0640 -0.0137 -0.0508
C4 0.553 0.642 1.975 -0.0126 0.0503 -0.0423
O5 1.805 -1.252 3.163 0.0731 0.0421 -0.0072
O6 0.042 -2.887 3.860 -0.0508 -0.0591 0.0936
H7 0.498 -1.959 -3.984 0.0195 0.0118 0.0288
H8 2.996 0.035 -2.845 -0.0085 0.0122 0.0051
H9 2.459 -2.724 -1.348 0.0040 -0.0171 0.0105
H10 -1.968 -1.649 -0.149 0.0148 0.0049 -0.0032
H11 -3.330 2.623 -0.550 -0.0655 0.0253 0.0561
H12 -2.880 1.653 -3.538 0.0047 -0.0083 0.0031
H13 -0.755 3.620 -1.987 0.0050 0.0028 -0.0030
H14 1.848 2.173 1.421 0.0088 -0.0064 0.0134
H15 -0.972 1.553 3.003 -0.0003 -0.0048 0.0166
H16 0.162 -2.738 5.821 -0.0096 -0.0094 -0.0563

# C=C[C@H](COC)S/C=C\c1ccc(C#N)cc1

Energy above the relaxed shape: 0.0190 hartree

atom x y z Fx Fy Fz
C1 -4.417 -4.931 -4.188 0.0220 0.0309 -0.0399
C2 -3.955 -2.445 -3.946 0.0062 -0.0065 -0.0177
C3 -4.498 -1.053 -1.617 0.0125 0.0171 0.0248
C4 -6.187 1.238 -1.918 0.0014 -0.0050 -0.0234
O5 -5.041 2.958 -3.640 0.0239 -0.0413 0.0182
C6 -6.397 5.077 -3.988 -0.0521 0.0362 0.0112
S7 -1.501 0.200 -0.111 -0.0078 -0.0282 -0.0065
C8 -0.247 -2.824 0.714 0.0377 0.0429 0.0206
C9 2.022 -3.234 1.880 -0.0143 0.0312 -0.0134
C10 3.994 -1.400 2.622 -0.0036 -0.0162 -0.0099
C11 3.623 1.216 2.796 -0.0141 -0.0020 0.0105
C12 5.549 2.751 3.628 0.0293 0.0010 -0.0039
C13 8.023 1.764 4.080 -0.0351 0.0131 -0.0036
C14 10.025 3.451 4.810 -0.0386 -0.0371 -0.0144
N15 11.618 4.802 5.320 0.0356 0.0305 0.0126
C16 8.346 -0.828 3.810 0.0317 0.0084 0.0120
C17 6.427 -2.399 3.108 -0.0227 0.0084 -0.0029
H18 -3.976 -5.876 -5.967 -0.0021 0.0015 0.0072
H19 -5.166 -5.985 -2.732 -0.0166 -0.0216 0.0300
H20 -3.091 -1.323 -5.479 -0.0070 -0.0095 0.0085
H21 -5.314 -2.276 -0.169 -0.0016 0.0002 -0.0021
H22 -6.533 2.113 -0.122 -0.0001 0.0079 0.0117
H23 -7.995 0.586 -2.681 -0.0026 0.0017 -0.0015
H24 -6.890 6.127 -2.163 0.0116 -0.0112 -0.0194
H25 -5.410 6.303 -5.267 0.0066 0.0070 -0.0026
H26 -8.264 4.649 -4.861 0.0066 0.0021 0.0023
H27 -1.387 -4.359 0.282 -0.0199 -0.0256 -0.0093
H28 2.545 -5.130 2.176 0.0029 -0.0224 0.0035
H29 1.742 2.065 2.557 0.0119 -0.0068 -0.0012
H30 5.227 4.749 3.781 0.0003 0.0048 0.0028
H31 10.209 -1.537 4.280 -0.0017 -0.0050 -0.0040
H32 6.762 -4.388 2.929 -0.0003 -0.0062 0.0001

# CC(=O)NCO/C=C\C1CCC1

Energy above the relaxed shape: 0.0061 hartree

atom x y z Fx Fy Fz
C1 5.118 3.381 -5.318 0.0005 0.0000 0.0000
C2 4.447 3.859 -2.592 -0.0003 0.0000 0.0003
O3 5.990 3.663 -0.899 0.0002 0.0003 -0.0006
N4 1.997 4.570 -2.162 -0.0001 0.0001 0.0008
C5 1.001 4.894 0.337 -0.0005 -0.0003 -0.0005
O6 -0.349 2.758 1.206 0.0028 -0.0002 0.0005
C7 1.157 0.727 1.779 0.0480 0.0106 0.0056
C8 0.210 -1.589 2.069 0.0020 0.0005 0.0003
C9 -2.481 -2.315 1.752 0.0001 -0.0008 -0.0001
C10 -3.799 -3.803 3.908 0.0000 0.0000 -0.0001
C11 -5.200 -5.357 1.875 0.0000 0.0006 0.0001
C12 -3.119 -4.572 -0.009 -0.0004 0.0007 0.0001
H13 5.885 1.480 -5.470 0.0000 0.0001 0.0000
H14 3.521 3.579 -6.595 -0.0001 0.0001 0.0000
H15 6.594 4.702 -5.865 -0.0001 -0.0002 0.0000
H16 0.773 4.503 -3.609 0.0000 -0.0001 -0.0002
H17 2.587 5.314 1.578 0.0000 -0.0001 0.0001
H18 -0.357 6.431 0.348 0.0000 0.0000 -0.0001
H19 3.347 1.191 2.025 -0.0522 -0.0109 -0.0060
H20 1.538 -3.055 2.595 -0.0002 0.0000 -0.0001
H21 -3.616 -0.678 1.236 -0.0001 0.0003 -0.0001
H22 -2.427 -4.965 4.916 -0.0001 0.0001 -0.0001
H23 -4.907 -2.735 5.270 0.0000 0.0000 0.0000
H24 -7.007 -4.495 1.396 0.0002 -0.0001 -0.0001
H25 -5.482 -7.362 2.217 -0.0001 -0.0003 0.0001
H26 -1.571 -5.931 -0.014 0.0003 -0.0003 0.0000
H27 -3.651 -4.149 -1.950 0.0000 -0.0001 0.0000

# N#CCCOCOCBr

Energy above the relaxed shape: 0.0436 hartree

atom x y z Fx Fy Fz
N1 -5.463 0.759 -0.078 -0.0008 -0.0004 0.0005
C2 -3.840 1.913 -0.975 0.0025 0.0012 0.0000
C3 -1.715 3.334 -2.029 -0.0108 0.0313 0.0066
C4 0.756 2.461 -0.862 -0.0257 0.0573 -0.0114
O5 0.780 0.167 -1.893 0.0823 -0.1115 0.0528
C6 2.794 -1.389 -0.013 -0.0306 0.0031 -0.0154
O7 1.807 -1.772 2.430 0.0031 0.0116 -0.0245
C8 -0.295 -3.321 2.498 -0.0046 -0.0059 0.0006
Br9 0.577 -6.895 1.921 0.0001 0.0016 0.0002
H10 -1.666 3.048 -4.066 0.0017 -0.0001 0.0013
H11 -2.003 5.339 -1.664 -0.0050 0.0024 -0.0016
H12 2.312 3.622 -1.570 0.0017 0.0047 0.0025
H13 0.673 2.629 1.191 0.0000 -0.0074 0.0019
H14 3.161 -3.193 -0.930 -0.0064 0.0034 -0.0055
H15 4.538 -0.330 0.277 -0.0080 0.0074 -0.0077
H16 -1.681 -2.867 1.058 0.0002 0.0012 -0.0003
H17 -1.077 -3.247 4.384 0.0004 0.0002 0.0000

# C=CCCC#CCl

Energy above the relaxed shape: 0.1204 hartree

atom x y z Fx Fy Fz
C1 -2.705 2.075 -3.363 -0.1661 -0.0864 0.3183
C2 -1.550 1.347 -0.904 -0.1395 0.0122 -0.0681
C3 1.054 1.203 -0.586 0.0626 0.0430 -0.0313
C4 2.029 -1.234 0.114 -0.0580 -0.0926 0.0353
C5 1.181 -2.193 2.653 0.0802 0.0687 -0.1688
C6 0.205 -2.697 4.487 -0.0758 -0.0539 0.1693
Cl7 -0.756 -3.716 7.291 -0.0008 0.0043 -0.0082
H8 -4.998 1.911 -3.345 0.0647 0.0078 -0.0076
H9 -1.817 2.354 -4.739 0.1361 0.0487 -0.2099
H10 -2.868 0.570 0.724 0.0263 0.0229 -0.0368
H11 1.852 2.453 0.847 -0.0066 0.0096 0.0008
H12 1.907 1.837 -2.442 -0.0013 -0.0076 0.0200
H13 1.580 -2.966 -0.970 -0.0117 0.0174 -0.0162
H14 3.891 -1.340 0.013 0.0899 0.0059 0.0033

# O=C(C[SiH3])C[C@H](O)[C@@H]1CO1

Energy above the relaxed shape: 0.2883 hartree

atom x y z Fx Fy Fz
O1 2.337 2.545 2.234 -0.0527 -0.0754 -0.0227
C2 1.207 0.389 2.151 0.0263 0.0495 0.0698
C3 2.648 -1.817 3.289 -0.0067 -0.0301 0.0504
Si4 4.428 -3.981 1.050 0.0390 0.0301 -0.0058
C5 -1.858 -0.249 1.808 0.2912 0.0604 -0.4402
C6 -2.598 1.822 -0.150 0.0595 0.0719 0.1169
O7 -5.179 1.436 -0.015 -0.0184 -0.0243 -0.1228
C8 -0.860 2.392 -2.644 -0.0609 -0.1093 0.0807
C9 -2.375 3.095 -4.670 -0.0262 -0.0352 0.0110
O10 -1.757 0.048 -4.410 -0.0091 0.0854 0.0046
H11 1.282 -3.173 4.287 0.0049 0.0159 -0.0204
H12 3.750 -1.296 5.140 -0.0073 0.0016 -0.0453
H13 6.372 -1.967 -0.241 -0.0231 -0.0301 0.0100
H14 2.698 -5.128 -0.878 0.0056 0.0028 0.0074
H15 6.070 -5.943 2.459 -0.0169 0.0130 -0.0102
H16 -2.453 -0.538 3.231 -0.1579 -0.0619 0.3310
H17 -1.252 -2.020 0.437 -0.0358 0.0268 0.0397
H18 -1.895 3.958 1.233 -0.0299 -0.0537 -0.0410
H19 -5.167 0.223 -1.690 -0.0205 0.0356 0.0575
H20 1.112 2.105 -2.251 0.0045 0.0204 -0.0080
H21 -1.268 3.867 -6.051 0.0089 0.0184 -0.0494
H22 -4.365 3.719 -4.222 0.0255 -0.0118 -0.0132